Distorted molecules: calculated forces (eV/Å, ±0.009) and positions (Å); atoms in the order of the SMILES, hydrogens last

F[C@@H](Cc1ccncc1)C1CC1

Energy above the relaxed shape: 1.85 eV

24
forces, positions
F -0.25 1.00 -0.97 0.61 -2.47 1.89
C 0.14 0.50 2.16 0.22 -1.34 1.09
C -1.31 -2.61 1.36 1.53 -0.67 0.54
C -0.92 6.38 -2.06 1.19 0.54 -0.11
C 1.83 -4.29 3.00 1.08 1.79 0.64
C -1.36 2.57 -2.15 0.81 2.96 0.06
N 1.00 -0.07 2.32 0.53 3.12 -1.30
C -2.06 3.06 -5.16 0.68 2.00 -1.98
C 1.50 -4.93 5.09 0.93 0.80 -1.53
C 1.05 -0.12 2.15 -0.83 -1.74 0.11
C -2.87 4.02 0.16 -1.83 -0.78 -0.23
C 0.63 0.28 0.22 -2.25 -1.95 0.64
H 0.19 -0.86 -0.69 -0.21 -0.60 1.83
H 1.27 -1.07 -0.91 1.80 -1.37 -0.20
H -0.36 0.17 -0.65 2.25 -0.62 1.38
H -0.82 0.63 -2.83 1.35 1.68 1.82
H 0.09 -0.31 -0.21 0.73 3.88 0.64
H 0.57 0.25 2.77 0.45 2.04 -3.17
H 0.12 -0.55 -1.13 0.92 -0.08 -2.11
H 0.66 -1.39 -1.23 -0.52 -2.34 -0.68
H 0.55 -0.26 0.91 -2.25 -0.71 -1.26
H 0.23 -2.28 -1.07 -1.84 0.27 0.29
H 0.42 0.23 -0.66 -2.46 -1.82 1.71
H -0.28 -0.34 -0.39 -2.80 -2.74 0.21

Cc1ccc([C@@H](C=O)CB(O)O)cc1

Energy above the relaxed shape: 4.94 eV

27
forces, positions
C -2.86 0.27 -1.15 3.22 -1.24 2.97
C 5.11 0.29 -1.10 2.15 -0.84 1.95
C 1.15 2.59 -2.37 2.62 -0.25 0.80
C -2.68 -0.23 -1.48 1.80 0.19 -0.26
C 2.52 -1.29 6.59 0.39 -0.14 -0.21
C -6.17 -0.72 1.55 -0.55 0.24 -1.16
C -8.09 0.97 0.18 -1.18 -1.01 -1.70
O 6.79 0.46 0.38 -2.52 -1.16 -1.78
C 5.85 4.97 -5.97 -1.73 1.19 -0.63
B -5.26 -1.93 6.10 -2.58 1.75 -1.90
O -0.61 1.95 -6.65 -2.15 1.78 -3.09
O 4.95 1.72 -7.62 -4.05 1.93 -1.62
C 6.72 2.33 -3.91 -0.17 -0.80 1.11
C -4.71 -2.38 2.32 0.86 -1.12 2.01
H 1.37 -0.91 -1.04 4.20 -1.30 2.62
H 0.18 2.79 2.01 3.28 -0.46 3.62
H -0.04 -1.82 0.41 2.86 -1.97 3.62
H -0.45 -0.85 0.84 3.66 0.11 0.61
H -0.18 -1.50 2.55 2.11 0.78 -1.25
H 2.28 2.40 -3.97 -0.16 0.64 -1.97
H 1.08 -1.80 -0.76 -0.54 -1.75 -2.04
H -3.01 -2.26 4.41 -2.20 0.82 0.12
H -1.17 -2.22 -0.27 -1.15 2.20 -0.29
H 2.33 -1.34 3.06 -2.83 2.12 -3.85
H -1.80 -1.38 6.29 -4.34 1.76 -0.83
H -2.91 -0.86 0.31 -1.11 -1.15 1.16
H -0.41 0.77 -0.74 0.63 -1.76 2.91

CS[C@@H](N)C[Si](C)(C)C

Energy above the relaxed shape: 7.43 eV

26
forces, positions
C -1.80 10.00 2.98 -1.16 -2.79 3.00
S 0.25 -1.58 1.82 0.09 -1.47 2.59
C 2.99 -3.14 0.12 -0.50 -0.72 1.03
N 0.64 2.13 -2.00 -1.59 0.09 1.14
C 2.84 -2.88 -0.95 0.74 0.07 0.68
Si -0.73 -1.34 -6.30 0.65 0.94 -0.86
C 10.09 0.16 0.75 -0.40 2.56 -1.09
C 0.97 2.55 0.31 2.43 1.12 -1.67
C 15.16 2.68 -5.57 -0.32 -0.40 -2.22
H -1.88 -4.74 -7.04 -1.42 -3.20 2.21
H 0.94 -2.19 3.46 -1.22 -3.25 3.87
H 2.79 -1.75 -0.42 -2.28 -2.07 3.18
H -0.47 2.31 0.69 -0.58 -1.67 0.35
H -3.62 -1.88 0.65 -2.38 -0.40 1.27
H 0.32 0.66 0.83 -1.52 0.83 1.79
H -2.93 2.10 1.03 1.75 -0.69 0.44
H 0.31 0.32 1.74 1.04 0.83 1.35
H -1.11 0.35 -0.76 0.27 3.10 -0.33
H -0.87 0.70 -1.57 -0.08 2.86 -2.03
H -7.35 -1.25 2.41 -1.19 2.32 -0.65
H -1.66 1.84 0.02 3.12 0.18 -1.81
H -0.77 -1.49 -1.21 3.01 1.85 -0.94
H 0.25 -2.25 1.94 2.35 1.85 -2.63
H -2.13 -1.16 2.80 0.01 0.14 -3.30
H -9.91 -1.91 3.37 -1.12 -0.53 -1.82
H -2.31 1.75 0.88 0.47 -1.32 -2.35